**Conformers of C1C[C@@H]2Sc3nnoc3[C@@H]2C1, calculated (gas phase, atoms numbered as in the SMILES, hydrogens last, ±0.004 eV)**

{"conformer": "1", "shape": "differs in other angles", "relative_energy_ev": 0.000}
{"conformer": "2", "shape": "differs in other angles", "relative_energy_ev": 0.023}